Conformers (computed, isolated molecules, atoms numbered as in the SMILES, hydrogens last, ±0.1 kcal/mol)

COC(=O)c1occc1/N=C/c1ccc(CCO)c2cccnc12:

| conformer | shape | relative energy (kcal/mol) |
| --- | --- | --- |
| 1 | C1-O2-C3-O4 0°; O2-C3-C5-O6 0°; C8-C9-N10-C11 -132°; N10-C11-C12-C13 9°; C14-C15-C16-C17 -97° | 0.00 |
| 2 | C1-O2-C3-O4 -1°; O2-C3-C5-O6 -1°; C8-C9-N10-C11 -132°; N10-C11-C12-C13 11°; C14-C15-C16-C17 -89° | 0.29 |
| 3 | C1-O2-C3-O4 2°; O2-C3-C5-O6 -173°; C8-C9-N10-C11 -131°; N10-C11-C12-C13 -5°; C14-C15-C16-C17 -90° | 0.46 |
| 4 | C1-O2-C3-O4 1°; O2-C3-C5-O6 -175°; C8-C9-N10-C11 -131°; N10-C11-C12-C13 -5°; C14-C15-C16-C17 -99° | 1.12 |
| 5 | C1-O2-C3-O4 0°; O2-C3-C5-O6 0°; C8-C9-N10-C11 -132°; N10-C11-C12-C13 11°; C14-C15-C16-C17 2° | 1.95 |

CC(=O)CC(=O)C(=O)CCc1ccccc1:

| conformer | shape | relative energy (kcal/mol) |
| --- | --- | --- |
| 1 | C1-C2-C4-C5 -170°; C2-C4-C5-O6 -118°; C4-C5-C7-O8 24°; C5-C7-C9-C10 -166°; C7-C9-C10-C11 73° | 0.00 |
| 2 | C1-C2-C4-C5 -173°; C2-C4-C5-O6 -116°; C4-C5-C7-O8 26°; C5-C7-C9-C10 -165°; C7-C9-C10-C11 74° | 0.03 |
| 3 | C1-C2-C4-C5 172°; C2-C4-C5-O6 118°; C4-C5-C7-O8 -26°; C5-C7-C9-C10 -179°; C7-C9-C10-C11 177° | 0.21 |
| 4 | C1-C2-C4-C5 -167°; C2-C4-C5-O6 -119°; C4-C5-C7-O8 26°; C5-C7-C9-C10 167°; C7-C9-C10-C11 -71° | 0.50 |
| 5 | C1-C2-C4-C5 -174°; C2-C4-C5-O6 -117°; C4-C5-C7-O8 33°; C5-C7-C9-C10 171°; C7-C9-C10-C11 -71° | 0.51 |

O[C@H](c1ccc2ncncc2c1)[C@H]1COCS1:

| conformer | shape | relative energy (kcal/mol) |
| --- | --- | --- |
| 1 | H18-O1-C2-C3 178°; O1-C2-C3-C4 -46°; O1-C2-C13-C14 -168° | 0.00 |
| 2 | H18-O1-C2-C3 179°; O1-C2-C3-C4 143°; O1-C2-C13-C14 -171° | 0.36 |
| 3 | H18-O1-C2-C3 147°; O1-C2-C3-C4 160°; O1-C2-C13-C14 -57°; hydrogen bond O1-H···O15 2.02 Å | 0.90 |
| 4 | H18-O1-C2-C3 -55°; O1-C2-C3-C4 156°; O1-C2-C13-C14 73° | 1.59 |
| 5 | H18-O1-C2-C3 -56°; O1-C2-C3-C4 -31°; O1-C2-C13-C14 71° | 1.85 |